Computed electron affinities of radicals (isolated molecules, 298.15 K, from a machine-learned potential, ±0.6 kcal/mol)

{"radical": "N#C[CH]CC(=N)O", "anion": "N#C[CH-]CC(=N)O", "electron_affinity_kcal_per_mol": 51.2}
{"radical": "N#CCCC(=N)[O]", "anion": "N#CCCC(=N)[O-]", "electron_affinity_kcal_per_mol": 79.3}
{"radical": "[NH]S(=O)(=O)C1(C=NO)CCCCCCO1", "anion": "[NH-]S(=O)(=O)C1(C=NO)CCCCCCO1", "electron_affinity_kcal_per_mol": 80.7}
{"radical": "NS(=O)(=O)C1(C=N[O])CCCCCCO1", "anion": "NS(=O)(=O)C1(C=N[O-])CCCCCCO1", "electron_affinity_kcal_per_mol": 53.8}
{"radical": "[CH2]C(=O)Oc1c(F)cccc1CN", "anion": "[CH2-]C(=O)Oc1c(F)cccc1CN", "electron_affinity_kcal_per_mol": 55.2}
{"radical": "CC(=O)Oc1c(F)cccc1C[NH]", "anion": "CC(=O)Oc1c(F)cccc1C[NH-]", "electron_affinity_kcal_per_mol": 34.2}